## Calculated bond dissociation enthalpy by substituent (gas phase, 298.15 K, from a machine-learned potential, ±2 kJ/mol)

| substituent | molecule | product | bond dissociation enthalpy (kJ/mol) |
| --- | --- | --- | --- |
| methyl | CCCc1cccc(CC)c1 | [CH2]CC + CCc1c[c]ccc1 | 429 |
| nitro | CCc1cccc(CC[N+](=O)[O-])c1 | CCc1c[c]ccc1 + [CH2]C[N+](=O)[O-] | 437 |
| phenyl | CCc1cccc(CCc2ccccc2)c1 | CCc1c[c]ccc1 + [CH2]Cc1ccccc1 | 438 |
| chloro | CCc1cccc(CCCl)c1 | CCc1c[c]ccc1 + [CH2]CCl | 429 |
| ethynyl | C#CCCc1cccc(CC)c1 | C#CC[CH2] + CCc1c[c]ccc1 | 433 |
| methylsulfonyl | CCc1cccc(CCS(C)(=O)=O)c1 | CCc1c[c]ccc1 + [CH2]CS(C)(=O)=O | 433 |
| fluoro | CCc1cccc(CCF)c1 | CCc1c[c]ccc1 + [CH2]CF | 433 |
| tert-butyl | CCc1cccc(CCC(C)(C)C)c1 | CCc1c[c]ccc1 + [CH2]CC(C)(C)C | 427 |
| benzyl | CCc1cccc(CCCc2ccccc2)c1 | CCc1c[c]ccc1 + [CH2]CCc1ccccc1 | 435 |
| trifluoromethyl | CCc1cccc(CCC(F)(F)F)c1 | CCc1c[c]ccc1 + [CH2]CC(F)(F)F | 433 |
| carbamoyl | CCc1cccc(CCC(N)=O)c1 | CCc1c[c]ccc1 + [CH2]CC(N)=O | 434 |
| hydroxymethyl | CCc1cccc(CCCO)c1 | CCc1c[c]ccc1 + [CH2]CCO | 433 |

| substituent | molecule | product | bond dissociation enthalpy (kJ/mol) |
| --- | --- | --- | --- |
| methoxy | COCCC(C)O | COC[CH]C(C)O + [H] | 423 |
| ethyl | CCCCC(C)O | CCC[CH]C(C)O + [H] | 416 |
| nitro | CC(O)CC[N+](=O)[O-] | CC(O)[CH]C[N+](=O)[O-] + [H] | 415 |
| acetoxy | CC(=O)OCCC(C)O | CC(=O)OC[CH]C(C)O + [H] | 425 |
| benzyl | CC(O)CCCc1ccccc1 | CC(O)[CH]CCc1ccccc1 + [H] | 411 |
| carbamoyl | CC(O)CCC(N)=O | CC(O)[CH]CC(N)=O + [H] | 415 |
| methoxycarbonyl | COC(=O)CCC(C)O | COC(=O)C[CH]C(C)O + [H] | 416 |
| vinyl | C=CCCC(C)O | C=CC[CH]C(C)O + [H] | 417 |
| amino | CC(O)CCN | CC(O)[CH]CN + [H] | 423 |
| aminomethyl | CC(O)CCCN | CC(O)[CH]CCN + [H] | 417 |
| hydroxy | CC(O)CCO | CC(O)[CH]CO + [H] | 423 |
| fluoro | CC(O)CCF | CC(O)[CH]CF + [H] | 425 |

| substituent | molecule | product | bond dissociation enthalpy (kJ/mol) |
| --- | --- | --- | --- |
| methoxy | COc1cccc(C(F)(F)F)n1 | COc1cc[c]c(C(F)(F)F)n1 + [H] | 485 |
| carboxy | O=C(O)c1cccc(C(F)(F)F)n1 | O=C(O)c1cc[c]c(C(F)(F)F)n1 + [H] | 483 |
| amino | Nc1cccc(C(F)(F)F)n1 | Nc1cc[c]c(C(F)(F)F)n1 + [H] | 484 |
| tert-butyl | CC(C)(C)c1cccc(C(F)(F)F)n1 | CC(C)(C)c1cc[c]c(C(F)(F)F)n1 + [H] | 480 |
| acetyl | CC(=O)c1cccc(C(F)(F)F)n1 | CC(=O)c1cc[c]c(C(F)(F)F)n1 + [H] | 481 |
| vinyl | C=Cc1cccc(C(F)(F)F)n1 | C=Cc1cc[c]c(C(F)(F)F)n1 + [H] | 481 |
| methoxycarbonyl | COC(=O)c1cccc(C(F)(F)F)n1 | COC(=O)c1cc[c]c(C(F)(F)F)n1 + [H] | 480 |
| bromo | FC(F)(F)c1cccc(Br)n1 | FC(F)(F)c1[c]ccc(Br)n1 + [H] | 483 |
| ethynyl | C#Cc1cccc(C(F)(F)F)n1 | C#Cc1cc[c]c(C(F)(F)F)n1 + [H] | 481 |
| cyclopropyl | FC(F)(F)c1cccc(C2CC2)n1 | FC(F)(F)c1[c]ccc(C2CC2)n1 + [H] | 481 |
| hydroxymethyl | OCc1cccc(C(F)(F)F)n1 | OCc1cc[c]c(C(F)(F)F)n1 + [H] | 483 |
| H | 2-trifluoromethylpyridine (FC(F)(F)c1ccccn1) | FC(F)(F)c1[c]cccn1 + [H] | 479 |